Bonds broken and formed, calculated (gas phase, 298.15 K, bond dissociation enthalpies in kcal/mol, from a machine-learned potential, ±0.5 kcal/mol)

OCC=NCBr + hydrogen, [H][H] -> CC=NCBr + water, O
Broken: C-O in OCC=NCBr 83.9, H-H in hydrogen, [H][H] 104.1
Formed: C-H in CC=NCBr 90.7, O-H in water, O 118.6
ΔH = 188.0 - 209.3 = -21.3 kcal/mol

CC(=O)OC(C)CF + chlorine, ClCl -> CC(CF)OC(=O)CCl + hydrogen chloride, Cl
Broken: C-H in CC(=O)OC(C)CF 99.0, Cl-Cl in chlorine, ClCl 57.8
Formed: C-Cl in CC(CF)OC(=O)CCl 76.6, H-Cl in hydrogen chloride, Cl 103.0
ΔH = 156.8 - 179.6 = -22.8 kcal/mol

O=C(CBr)C[N+](=O)[O-] + ammonia, N -> NC(=O)C[N+](=O)[O-] + bromomethane, CBr
Broken: C-C in O=C(CBr)C[N+](=O)[O-] 82.2, N-H in ammonia, N 107.2
Formed: C-N in NC(=O)C[N+](=O)[O-] 101.9, C-H in bromomethane, CBr 100.6
ΔH = 189.4 - 202.5 = -13.1 kcal/mol